Calculated positions (Å), relaxed molecules. Atoms in the order of the SMILES, hydrogens last

C=C[C@H](CC(C)=O)OC/C=C\Br

Double bonds: C1=C2, C5=O7, C10=C11

{"atoms": ["C", "C", "C", "C", "C", "C", "O", "O", "C", "C", "C", "Br", "H", "H", "H", "H", "H", "H", "H", "H", "H", "H", "H", "H", "H"],
 "positions": [[-1.4, -1.996, 1.751], [-0.511, -1.911, 0.764], [-0.284, -0.665, -0.033], [-0.451, -0.882, -1.525], [-0.244, 0.435, -2.256], [0.767, 0.448, -3.366], [-0.869, 1.421, -1.934], [1.061, -0.203, 0.123], [1.284, 0.439, 1.371], [0.574, 1.755, 1.432], [-0.185, 2.211, 2.422], [-0.528, 1.264, 4.019], [-1.541, -2.91, 2.309], [-2.012, -1.145, 2.024], [0.112, -2.761, 0.507], [-0.98, 0.115, 0.289], [0.255, -1.638, -1.869], [-1.464, -1.233, -1.731], [1.743, 0.197, -2.948], [0.525, -0.319, -4.102], [0.8, 1.425, -3.838], [2.361, 0.593, 1.428], [0.982, -0.206, 2.199], [0.676, 2.393, 0.561], [-0.671, 3.173, 2.402]]}

CN(/C=C/[N+](=O)[O-])CC(F)F

Double bonds: C3=C4, N5=O6

{"atoms": ["C", "N", "C", "C", "N", "O", "O", "C", "C", "F", "F", "H", "H", "H", "H", "H", "H", "H", "H"],
 "positions": [[1.03, -1.157, 0.807], [0.616, -0.031, -0.006], [-0.394, -0.184, -0.889], [-1.061, -1.332, -1.128], [-2.068, -1.339, -2.145], [-2.299, -0.312, -2.778], [-2.653, -2.404, -2.321], [1.072, 1.296, 0.326], [0.312, 1.901, 1.487], [0.518, 1.159, 2.606], [0.791, 3.145, 1.729], [0.254, -1.447, 1.517], [1.252, -2.006, 0.159], [1.924, -0.889, 1.36], [-0.671, 0.689, -1.465], [-0.937, -2.279, -0.638], [0.951, 1.949, -0.537], [2.128, 1.271, 0.594], [-0.763, 1.965, 1.322]]}